Calculated reaction enthalpies from bond strengths (isolated molecules, 298.15 K, bond dissociation enthalpies in kJ/mol, ±2 kJ/mol)

COC(=O)CC1(CO)CCCCS1 + hydrogen chloride (Cl) -> COC(=O)CCl + OCC1CCCCS1
Broken: C-C in COC(=O)CC1(CO)CCCCS1 334.5, Cl-H in hydrogen chloride (Cl) 431.1
Formed: C-Cl in COC(=O)CCl 318.9, C-H in OCC1CCCCS1 388.5
ΔH = 765.6 - 707.4 = 58.2 kJ/mol

COC(O)(CCCO)CC(=O)O + hydrogen peroxide (OO) -> O=C(O)O + COC(O)(CO)CCCO
Broken: C-C in COC(O)(CCCO)CC(=O)O 384.8, O-O in hydrogen peroxide (OO) 209.5
Formed: C-O in O=C(O)O 465.2, C-O in COC(O)(CO)CCCO 390.6
ΔH = 594.3 - 855.8 = -261.5 kJ/mol

O=C(Cc1ccccc1)Cc1ccco1 + hydrogen sulfide (S) -> O=C(S)Cc1ccccc1 + 2-methylfuran (Cc1ccco1)
Broken: C-C in O=C(Cc1ccccc1)Cc1ccco1 290.3, S-H in hydrogen sulfide (S) 380.5
Formed: C-S in O=C(S)Cc1ccccc1 311.8, C-H in 2-methylfuran (Cc1ccco1) 364.0
ΔH = 670.8 - 675.8 = -5.0 kJ/mol

COCNC(=O)NCBr + chlorine (ClCl) -> COCNC(=O)NCl + ClCBr
Broken: N-C in COCNC(=O)NCBr 387.4, Cl-Cl in chlorine (ClCl) 242.0
Formed: N-Cl in COCNC(=O)NCl 260.6, C-Cl in ClCBr 332.8
ΔH = 629.4 - 593.4 = 36.0 kJ/mol